## Isomers (computed, gas phase, 298.15 K)

### C5H7NO (±0.17 kcal/mol)

isomer: enthalpy above the lowest of these (kcal/mol)
C#C[C@H]1N[C@H]1CO: 0.6
C#C[C@H]1N[C@@H]1CO: 0.0

### C17H16N2O5 (±1 kcal/mol)

COC(=O)c1cn(/C=C/c2cc([N+](=O)[O-])ccc2O)c2c1CCC2: 69.3
NC(=O)[C@H](Oc1cccc2ccccc12)c1nc(CO)oc1CO: 0.0

### C8H13NO2 (±0.2 kcal/mol)

O=[N+]([O-])[C@H]1CCCC[C@@H]2C[C@@H]21: 0.0
O=[N+]([O-])[C@H]1CCCC[C@H]2C[C@@H]21: 10.8
O=[N+]([O-])[C@H]1CCCC[C@H]2C[C@H]21: 2.0
O=[N+]([O-])[C@H]1CCCC[C@@H]2C[C@H]21: 11.7

### C10H18S (±0.5 kcal/mol)

C=C[C@H](S/C=C\CC)C(C)C: 19.5
C=C[C@H](CC)C[C@@H](C=C)SC: 22.7
CC(C)(C)C(=S)CC1CCC1: 20.3
CS[C@H]1CCCC[C@@H]1C1CC1: 9.5
C=C[C@H]1CC[C@H](S)[C@@H](CC)C1: 0.0

### C5H11NO2S (±0.19 kcal/mol)

CS(=O)(=O)C/C=C\CN: 0.3
CS(=O)(=O)C/C=C/CN: 0.0

### C9H8ClN3S (±0.6 kcal/mol)

Clc1sncc1NCc1ccccn1: 17.8
Clc1ccnc(CCc2ncns2)c1: 0.0
N#Cc1ccc(NC(=S)NCCl)cc1: 3.2
CN(c1ccccc1)c1snnc1Cl: 36.3

### C6H7NO2S (±0.2 kcal/mol)

CS(=O)(=O)/C=C/C=C/C#N: 0.0
CS(=O)(=O)/C=C\C=C\C#N: 2.3
CS(=O)(=O)/C=C\C=C/C#N: 1.5
CS(=O)(=O)/C=C/C=C\C#N: 0.4

### C11H24NOP (±0.2 kcal/mol)

CP(C)N(O)[C@H]1CCC[C@@H]1C(C)(C)C: 0.0
CP(C)N(O)[C@H]1CCC[C@H]1C(C)(C)C: 2.6